**Effects of one substituent, calculated (gas phase, 298.15 K, machine-learned potential, ±0.02 eV)**

Bond dissociation enthalpy

substituent	molecule	product	bond dissociation enthalpy (eV)
phenoxy	FC(F)CC#COc1ccccc1	[CH2]C(F)F + [C]#COc1ccccc1	5.145
acetyl	CC(=O)C#CCC(F)F	[C]#CC(C)=O + [CH2]C(F)F	5.421
H	C#CCC(F)F	[C]#C + [CH2]C(F)F	5.458
2-oxopropyl	CC(=O)CC#CCC(F)F	[C]#CCC(C)=O + [CH2]C(F)F	5.477
fluoromethyl	FCC#CCC(F)F	[C]#CCF + [CH2]C(F)F	5.485
methoxycarbonyl	COC(=O)C#CCC(F)F	[C]#CC(=O)OC + [CH2]C(F)F	5.503
methylsulfonyl	CS(=O)(=O)C#CCC(F)F	[C]#CS(C)(=O)=O + [CH2]C(F)F	5.518

Deprotonation enthalpy

substituent	molecule	product	deprotonation enthalpy (eV)
nitro	CN(C)CCC[N+](=O)[O-]	CN(C)CC[CH-][N+](=O)[O-]	15.400
azidocarbonyl	CN(C)CCCC(=O)N=[N+]=[N-]	CN(C)CC[CH-]C(=O)N=[N+]=[N-]	15.412
formyl	CN(C)CCCC=O	CN(C)CC[CH-]C=O	15.757
acetyl	CC(=O)CCCN(C)C	CC(=O)[CH-]CCN(C)C	15.890
methylsulfonyl	CN(C)CCCS(C)(=O)=O	CN(C)CC[CH-]S(C)(=O)=O	15.977
carboxy	CN(C)CCCC(=O)O	CN(C)CC[CH-]C(=O)O	15.981
methoxycarbonyl	COC(=O)CCCN(C)C	COC(=O)[CH-]CCN(C)C	16.104
cyano	CN(C)CCCC#N	CN(C)CC[CH-]C#N	16.249
carbamoyl	CN(C)CCCC(N)=O	CN(C)CC[CH-]C(N)=O	16.281

Oxidation of the C(=O)-H group with hydrogen peroxide with OO

substituent	molecule	product	reaction enthalpy (eV)
H	CCCCC=O	CCCCC(=O)O + O	-3.855
isopropyl	CCC(CC=O)C(C)C	CCC(CC(=O)O)C(C)C + O	-3.854
silyl	CCC([SiH3])CC=O	CCC([SiH3])CC(=O)O + O	-3.848
2-furyl	CCC(CC=O)c1ccco1	CCC(CC(=O)O)c1ccco1 + O	-3.847
bromo	CCC(Br)CC=O	CCC(Br)CC(=O)O + O	-3.846
trifluoromethyl	CCC(CC=O)C(F)(F)F	CCC(CC(=O)O)C(F)(F)F + O	-3.845
carbamoyl	CCC(CC=O)C(N)=O	CCC(CC(=O)O)C(N)=O + O	-3.783